Heats of reaction, calculated (isolated molecules, 298.15 K, from a machine-learned potential, ±3 kJ/mol)

reaction	reaction enthalpy (kJ/mol)	ΔG (kJ/mol)
CSC(O)C(=O)OCO = CSC(O)C(=O)OC=O + [H][H]	66	26
CC(=O)c1ccccc1CO + ClCl = O=C(CCl)c1ccccc1CO + Cl	-100	-98
CC(=O)Nc1ccc(NC(C)=O)o1 + O = CC(=O)Nc1ccc(N)o1 + CC(=O)O	5	-2
N#Cc1nc(CO)co1 + O = NC(=O)c1nc(CO)co1	-103	-56
CC(=O)Oc1cccc(NC(=O)CCO)c1 + O = CC(=O)Oc1cccc(N)c1 + O=C(O)CCO	8	-1
CC1(S(C)(=O)=O)OCCO1 + ClCl = CC1(S(=O)(=O)CCl)OCCO1 + Cl	-92	-89
CSCCC(Cl)C(F)F + ClCl = CSCC(Cl)C(Cl)C(F)F + Cl	-113	-108